**Geometry (computed, gas phase, Å, at the energy minimum)**

28
C8H13N3O3S
C -0.246 -1.938 -1.570
C 1.844 -0.059 -0.706
H 1.420 -3.234 -2.025
C -2.815 1.296 3.476
H 1.991 -2.057 0.076
H -0.898 -2.353 -2.339
H 2.049 0.473 -1.639
H -3.275 1.374 4.443
H 2.472 0.381 0.067
O -0.209 3.697 1.009
N 0.081 1.595 -0.222
H -0.589 1.981 -0.871
H -1.583 -0.304 -1.075
N -3.221 0.629 2.455
C -0.549 -0.454 -1.385
O 1.149 1.846 1.978
O -1.661 1.971 3.264
H 1.427 -1.713 -2.902
N -2.269 0.864 1.450
C 0.381 0.155 -0.346
C 1.219 -2.166 -1.928
S 0.056 2.316 1.202
C 2.137 -1.546 -0.880
H 3.183 -1.686 -1.155
H -0.477 -2.466 -0.641
H -0.398 0.069 -2.336
H 0.178 -0.319 0.618
C -1.396 1.648 1.981

Structure: O=S(=O)(NC1CCCCC1)c1nnco1

45
C20H21OPS2
C 4.483 -1.325 0.721
C 3.626 -0.389 0.309
C -2.087 2.197 -0.062
C 0.447 1.025 -1.239
H 2.910 1.544 0.890
H 0.158 -2.088 1.884
H -4.532 4.639 4.548
S -2.258 4.704 3.654
H 1.451 -1.591 2.969
H 5.005 -1.958 0.018
H 4.692 -1.470 1.773
S 0.606 2.663 -0.581
P 1.032 0.114 1.344
C 0.631 -0.110 -0.435
C -3.928 4.265 3.738
C -2.047 3.779 2.205
C -0.087 -5.051 -3.141
H 3.440 -0.274 -0.753
H -1.093 -5.013 -3.554
H -0.232 -0.499 -4.208
O -0.013 -2.698 -2.990
C -3.248 2.354 0.667
H 0.018 1.767 -3.200
H 0.062 4.066 1.812
H 0.626 -5.034 -3.962
C -0.895 2.821 0.348
H -2.085 1.584 -0.953
H 1.155 -3.910 -1.795
C -4.319 3.455 2.723
H -5.325 3.079 2.611
C 0.154 -1.508 -2.363
C 0.148 0.880 -2.595
H -0.572 -3.882 -1.393
H -4.159 1.865 0.349
C 2.852 0.505 1.215
C -3.247 3.155 1.819
C 0.004 -0.375 -3.161
C 0.147 -3.882 -2.217
H 3.237 0.451 2.236
C 1.143 -1.624 1.923
H 0.031 -5.986 -2.595
H 0.604 -2.254 -0.403
C 0.467 -1.374 -1.010
C -0.863 3.611 1.485
H 1.862 -2.228 1.368

Structure: C=CC[P@](C)c1cc(OCC)ccc1Sc1ccc2ccsc2c1

34
C9H13ClF3NO4S3
F 3.879 2.027 0.645
O -3.784 1.549 1.121
C 0.356 -0.656 0.366
C 3.150 1.338 -0.211
S -1.347 2.702 -0.671
C -0.567 -1.643 -0.356
C -1.458 1.012 -0.037
H -1.679 2.922 2.354
S 0.201 -3.250 -0.669
F 3.948 0.847 -1.158
H 2.408 -3.580 -1.430
C 1.807 -2.682 -1.309
H 2.625 -2.158 0.483
F 2.309 2.183 -0.821
H 1.683 -2.218 -2.287
Cl 0.606 -1.182 2.063
N 2.481 -1.751 -0.436
H -3.002 -0.354 -0.688
H -2.274 1.758 3.569
H -0.398 3.090 0.190
H -0.689 1.476 2.790
H 1.566 -0.125 -1.300
C -2.118 0.124 -1.111
O -0.142 0.663 0.347
C -1.689 1.881 2.660
H -2.450 0.748 -1.938
H -0.373 -0.532 -2.217
H -1.694 -1.688 -2.182
O -2.524 -0.450 1.865
S -2.537 0.925 1.446
C -1.155 -0.956 -1.585
H -1.382 -1.870 0.334
O 2.501 0.383 0.475
C 1.742 -0.534 -0.303

Structure: CS(=O)(=O)[C@]1(S)CC[C@H]2SCN[C@H](OC(F)(F)F)[C@@]2(Cl)O1

34
C9H13ClF3NO4S3
H 1.046 2.489 2.499
C -0.724 -1.516 1.200
H -1.178 -2.612 -0.636
H -0.732 -2.504 1.656
H 1.336 -0.331 -4.567
F -2.479 2.893 1.120
C -1.891 2.340 0.059
S 1.753 -2.562 -0.859
F -1.249 3.308 -0.589
H -1.592 -0.899 -0.686
Cl 2.721 0.723 1.086
O -1.080 1.314 0.394
C 1.567 -0.485 -3.516
C 0.574 -0.835 1.652
H -0.449 1.696 4.146
O 0.972 -0.043 -0.639
H 1.379 -1.568 1.624
F -2.841 1.858 -0.722
C 0.226 1.625 0.876
H 0.700 2.357 0.226
C -0.857 -1.618 -0.329
C 0.449 -1.287 -1.030
H 1.843 0.451 -3.039
S 0.057 -1.053 -2.807
O -0.251 -2.359 -3.316
H -1.581 -0.974 1.591
S 0.529 -0.310 3.386
C 1.008 0.301 0.725
H -1.441 0.991 2.872
N 0.139 2.150 2.207
O -0.910 -0.001 -2.897
H 1.043 -3.523 -1.464
H 2.332 -1.243 -3.391
C -0.421 1.226 3.167

Structure: CS(=O)(=O)[C@]1(S)CC[C@@H]2SCN[C@H](OC(F)(F)F)[C@]2(Cl)O1

34
C9H13ClF3NO4S3
H 2.426 -1.488 -1.674
F -0.255 0.947 -3.246
F -1.051 2.916 -2.985
H -0.216 -1.955 1.859
F -2.374 1.277 -3.442
C 0.919 -1.556 0.107
S 0.523 2.333 2.370
C -0.255 0.543 0.380
O 0.107 -0.527 -0.440
H -1.756 -2.848 0.433
Cl -1.808 0.187 1.242
H 1.094 3.587 0.391
H -1.824 -3.869 -1.028
O -1.526 1.353 -1.465
S 0.304 -3.081 -0.712
H -1.778 -2.083 -1.188
C 1.142 -0.331 2.298
C -1.298 1.626 -2.765
O 0.666 -3.003 -2.095
H -0.122 4.393 1.390
H 0.449 1.872 -1.104
H -1.730 2.834 0.567
O 0.731 -4.186 0.092
H 1.734 1.056 0.764
C 0.854 0.862 1.383
H 2.191 -0.295 2.585
S 2.660 -1.375 -0.359
N -0.853 2.958 0.073
H 1.461 -2.466 1.955
C -0.493 1.729 -0.568
C -1.452 -2.938 -0.605
H 0.548 -0.243 3.208
C 0.806 -1.667 1.618
C 0.176 3.440 0.962

Structure: CS(=O)(=O)[C@]1(S)CC[C@@H]2SCN[C@H](OC(F)(F)F)[C@@]2(Cl)O1

19
C7H9NO2
C 2.185 0.268 0.205
H -1.428 0.195 1.810
C -2.227 0.380 -1.049
N 2.240 0.942 1.374
O 2.932 0.459 -0.736
H -4.206 0.433 -2.152
C 1.084 -0.786 0.118
H 0.626 0.031 -1.846
C -3.281 0.405 -1.632
H -0.298 -1.422 -1.421
H -1.680 -1.308 0.894
H -0.591 1.331 -0.158
C 0.131 -0.498 -1.037
C -1.050 -0.422 0.998
H 3.002 1.577 1.526
H 1.650 0.651 2.131
O 0.289 -0.808 1.307
H 1.582 -1.749 0.005
C -0.960 0.319 -0.336

Structure: C#C[C@H]1CO[C@H](C(N)=O)C1